Calculated bond lengths and angles (gas phase, atoms numbered as in the SMILES, hydrogens last)

**O=S(=O)(c1cnc(OC(F)(F)F)s1)[C@H]1CC[C@H]2NCC[C@@H]2C1**

{"bond": "O1=S2", "length_angstrom": 1.434}
{"bond": "S2=O3", "length_angstrom": 1.433}
{"bond": "S2-C4", "length_angstrom": 1.749}
{"bond": "C4:C5", "length_angstrom": 1.362}
{"bond": "C5:N6", "length_angstrom": 1.374}
{"bond": "N6:C7", "length_angstrom": 1.290}
{"bond": "C7-O8", "length_angstrom": 1.355}
{"bond": "O8-C9", "length_angstrom": 1.375}
{"bond": "C9-F10", "length_angstrom": 1.317}
{"bond": "C9-F11", "length_angstrom": 1.319}
{"bond": "C9-F12", "length_angstrom": 1.320}
{"bond": "C7:S13", "length_angstrom": 1.724}
{"bond": "S2-C14", "length_angstrom": 1.793}
{"bond": "C14-C15", "length_angstrom": 1.535}
{"bond": "C15-C16", "length_angstrom": 1.532}
{"bond": "C16-C17", "length_angstrom": 1.510}
{"bond": "C17-N18", "length_angstrom": 1.458}
{"bond": "N18-C19", "length_angstrom": 1.481}
{"bond": "C19-C20", "length_angstrom": 1.556}
{"bond": "C20-C21", "length_angstrom": 1.525}
{"bond": "C21-C22", "length_angstrom": 1.517}
{"bond": "S13:C4", "length_angstrom": 1.726}
{"bond": "C22-C14", "length_angstrom": 1.540}
{"bond": "C21-C17", "length_angstrom": 1.525}
{"bond": "C5-H23", "length_angstrom": 1.078}
{"bond": "C14-H24", "length_angstrom": 1.093}
{"bond": "C15-H25", "length_angstrom": 1.091}
{"bond": "C15-H26", "length_angstrom": 1.093}
{"bond": "C16-H27", "length_angstrom": 1.091}
{"bond": "C16-H28", "length_angstrom": 1.090}
{"bond": "C17-H29", "length_angstrom": 1.100}
{"bond": "N18-H30", "length_angstrom": 1.014}
{"bond": "C19-H31", "length_angstrom": 1.088}
{"bond": "C19-H32", "length_angstrom": 1.089}
{"bond": "C20-H33", "length_angstrom": 1.088}
{"bond": "C20-H34", "length_angstrom": 1.092}
{"bond": "C21-H35", "length_angstrom": 1.094}
{"bond": "C22-H36", "length_angstrom": 1.094}
{"bond": "C22-H37", "length_angstrom": 1.090}

{"angle": "O1-S2-O3", "value_degrees": 120.7}
{"angle": "O1-S2-C4", "value_degrees": 105.9}
{"angle": "O1-S2-C14", "value_degrees": 110.5}
{"angle": "O3-S2-C4", "value_degrees": 107.4}
{"angle": "O3-S2-C14", "value_degrees": 107.4}
{"angle": "C4-S2-C14", "value_degrees": 103.5}
{"angle": "S2-C4-C5", "value_degrees": 126.0}
{"angle": "S2-C4-S13", "value_degrees": 123.4}
{"angle": "C5-C4-S13", "value_degrees": 110.6}
{"angle": "C4-C5-N6", "value_degrees": 115.6}
{"angle": "C5-N6-C7", "value_degrees": 108.9}
{"angle": "N6-C7-O8", "value_degrees": 126.1}
{"angle": "N6-C7-S13", "value_degrees": 117.7}
{"angle": "O8-C7-S13", "value_degrees": 116.2}

**O=S(=O)(c1cnc(OC(F)(F)F)s1)[C@H]1CC[C@@H]2NCC[C@H]2C1**

{"bond": "O1=S2", "length_angstrom": 1.433}
{"bond": "S2=O3", "length_angstrom": 1.432}
{"bond": "S2-C4", "length_angstrom": 1.750}
{"bond": "C4:C5", "length_angstrom": 1.362}
{"bond": "C5:N6", "length_angstrom": 1.373}
{"bond": "N6:C7", "length_angstrom": 1.291}
{"bond": "C7-O8", "length_angstrom": 1.356}
{"bond": "O8-C9", "length_angstrom": 1.374}
{"bond": "C9-F10", "length_angstrom": 1.319}
{"bond": "C9-F11", "length_angstrom": 1.321}
{"bond": "C9-F12", "length_angstrom": 1.318}
{"bond": "C7:S13", "length_angstrom": 1.722}
{"bond": "S2-C14", "length_angstrom": 1.784}
{"bond": "C14-C15", "length_angstrom": 1.530}
{"bond": "C15-C16", "length_angstrom": 1.532}
{"bond": "C16-C17", "length_angstrom": 1.513}
{"bond": "C17-N18", "length_angstrom": 1.454}
{"bond": "N18-C19", "length_angstrom": 1.480}
{"bond": "C19-C20", "length_angstrom": 1.547}
{"bond": "C20-C21", "length_angstrom": 1.525}
{"bond": "C21-C22", "length_angstrom": 1.517}
{"bond": "S13:C4", "length_angstrom": 1.726}
{"bond": "C22-C14", "length_angstrom": 1.531}
{"bond": "C21-C17", "length_angstrom": 1.518}
{"bond": "C5-H23", "length_angstrom": 1.078}
{"bond": "C14-H24", "length_angstrom": 1.096}
{"bond": "C15-H25", "length_angstrom": 1.089}
{"bond": "C15-H26", "length_angstrom": 1.094}
{"bond": "C16-H27", "length_angstrom": 1.091}
{"bond": "C16-H28", "length_angstrom": 1.092}
{"bond": "C17-H29", "length_angstrom": 1.106}
{"bond": "N18-H30", "length_angstrom": 1.010}
{"bond": "C19-H31", "length_angstrom": 1.089}
{"bond": "C19-H32", "length_angstrom": 1.093}
{"bond": "C20-H33", "length_angstrom": 1.088}
{"bond": "C20-H34", "length_angstrom": 1.091}
{"bond": "C21-H35", "length_angstrom": 1.095}
{"bond": "C22-H36", "length_angstrom": 1.090}
{"bond": "C22-H37", "length_angstrom": 1.094}

{"angle": "O1-S2-O3", "value_degrees": 121.3}
{"angle": "O1-S2-C4", "value_degrees": 106.7}
{"angle": "O1-S2-C14", "value_degrees": 108.1}
{"angle": "O3-S2-C4", "value_degrees": 106.5}
{"angle": "O3-S2-C14", "value_degrees": 107.7}
{"angle": "C4-S2-C14", "value_degrees": 105.6}
{"angle": "S2-C4-C5", "value_degrees": 126.5}
{"angle": "S2-C4-S13", "value_degrees": 123.0}
{"angle": "C5-C4-S13", "value_degrees": 110.5}
{"angle": "C4-C5-N6", "value_degrees": 115.7}
{"angle": "C5-N6-C7", "value_degrees": 108.8}
{"angle": "N6-C7-O8", "value_degrees": 126.0}
{"angle": "N6-C7-S13", "value_degrees": 117.8}
{"angle": "O8-C7-S13", "value_degrees": 116.2}

**O=S(=O)(c1cnc2c(c1)CCCC2)[C@@]12CCCC[C@H]1CCCC2**

{"bond": "O1=S2", "length_angstrom": 1.436}
{"bond": "S2=O3", "length_angstrom": 1.437}
{"bond": "S2-C4", "length_angstrom": 1.767}
{"bond": "C4:C5", "length_angstrom": 1.392}
{"bond": "C5:N6", "length_angstrom": 1.329}
{"bond": "N6:C7", "length_angstrom": 1.342}
{"bond": "C7:C8", "length_angstrom": 1.401}
{"bond": "C8:C9", "length_angstrom": 1.391}
{"bond": "C8-C10", "length_angstrom": 1.509}
{"bond": "C10-C11", "length_angstrom": 1.522}
{"bond": "C11-C12", "length_angstrom": 1.523}
{"bond": "C12-C13", "length_angstrom": 1.523}
{"bond": "S2-C14", "length_angstrom": 1.827}
{"bond": "C14-C15", "length_angstrom": 1.541}
{"bond": "C15-C16", "length_angstrom": 1.529}
{"bond": "C16-C17", "length_angstrom": 1.527}
{"bond": "C17-C18", "length_angstrom": 1.527}
{"bond": "C18-C19", "length_angstrom": 1.526}
{"bond": "C19-C20", "length_angstrom": 1.526}
{"bond": "C20-C21", "length_angstrom": 1.527}
{"bond": "C21-C22", "length_angstrom": 1.527}
{"bond": "C22-C23", "length_angstrom": 1.528}
{"bond": "C9:C4", "length_angstrom": 1.386}
{"bond": "C19-C14", "length_angstrom": 1.549}
{"bond": "C13-C7", "length_angstrom": 1.505}
{"bond": "C23-C14", "length_angstrom": 1.540}
{"bond": "C5-H24", "length_angstrom": 1.083}
{"bond": "C9-H25", "length_angstrom": 1.083}
{"bond": "C10-H26", "length_angstrom": 1.094}
{"bond": "C10-H27", "length_angstrom": 1.091}
{"bond": "C11-H28", "length_angstrom": 1.093}
{"bond": "C11-H29", "length_angstrom": 1.090}
{"bond": "C12-H30", "length_angstrom": 1.090}
{"bond": "C12-H31", "length_angstrom": 1.094}
{"bond": "C13-H32", "length_angstrom": 1.090}
{"bond": "C13-H33", "length_angstrom": 1.094}
{"bond": "C15-H34", "length_angstrom": 1.094}
{"bond": "C15-H35", "length_angstrom": 1.092}
{"bond": "C16-H36", "length_angstrom": 1.092}
{"bond": "C16-H37", "length_angstrom": 1.088}
{"bond": "C17-H38", "length_angstrom": 1.091}
{"bond": "C17-H39", "length_angstrom": 1.095}
{"bond": "C18-H40", "length_angstrom": 1.092}
{"bond": "C18-H41", "length_angstrom": 1.090}
{"bond": "C19-H42", "length_angstrom": 1.101}
{"bond": "C20-H43", "length_angstrom": 1.092}
{"bond": "C20-H44", "length_angstrom": 1.089}
{"bond": "C21-H45", "length_angstrom": 1.090}
{"bond": "C21-H46", "length_angstrom": 1.095}
{"bond": "C22-H47", "length_angstrom": 1.092}
{"bond": "C22-H48", "length_angstrom": 1.088}
{"bond": "C23-H49", "length_angstrom": 1.092}
{"bond": "C23-H50", "length_angstrom": 1.094}

{"angle": "O1-S2-O3", "value_degrees": 119.0}
{"angle": "O1-S2-C4", "value_degrees": 106.8}
{"angle": "O1-S2-C14", "value_degrees": 109.5}
{"angle": "O3-S2-C4", "value_degrees": 106.6}
{"angle": "O3-S2-C14", "value_degrees": 109.4}
{"angle": "C4-S2-C14", "value_degrees": 104.6}
{"angle": "S2-C4-C5", "value_degrees": 120.4}
{"angle": "S2-C4-C9", "value_degrees": 120.4}
{"angle": "C5-C4-C9", "value_degrees": 119.1}
{"angle": "C4-C5-N6", "value_degrees": 122.5}
{"angle": "C5-N6-C7", "value_degrees": 118.5}
{"angle": "N6-C7-C8", "value_degrees": 123.1}
{"angle": "N6-C7-C13", "value_degrees": 115.4}
{"angle": "C8-C7-C13", "value_degrees": 121.5}

**O=S(=O)(c1cnc2c(c1)CCCC2)[C@@]12CCCC[C@@H]1CCCC2**

{"bond": "O1=S2", "length_angstrom": 1.437}
{"bond": "S2=O3", "length_angstrom": 1.438}
{"bond": "S2-C4", "length_angstrom": 1.766}
{"bond": "C4:C5", "length_angstrom": 1.390}
{"bond": "C5:N6", "length_angstrom": 1.336}
{"bond": "N6:C7", "length_angstrom": 1.335}
{"bond": "C7:C8", "length_angstrom": 1.403}
{"bond": "C8:C9", "length_angstrom": 1.383}
{"bond": "C8-C10", "length_angstrom": 1.498}
{"bond": "C10-C11", "length_angstrom": 1.536}
{"bond": "C11-C12", "length_angstrom": 1.547}
{"bond": "C12-C13", "length_angstrom": 1.536}
{"bond": "S2-C14", "length_angstrom": 1.829}
{"bond": "C14-C15", "length_angstrom": 1.542}
{"bond": "C15-C16", "length_angstrom": 1.524}
{"bond": "C16-C17", "length_angstrom": 1.519}
{"bond": "C17-C18", "length_angstrom": 1.519}
{"bond": "C18-C19", "length_angstrom": 1.534}
{"bond": "C19-C20", "length_angstrom": 1.535}
{"bond": "C20-C21", "length_angstrom": 1.527}
{"bond": "C21-C22", "length_angstrom": 1.524}
{"bond": "C22-C23", "length_angstrom": 1.527}
{"bond": "C9:C4", "length_angstrom": 1.392}
{"bond": "C19-C14", "length_angstrom": 1.553}
{"bond": "C13-C7", "length_angstrom": 1.496}
{"bond": "C23-C14", "length_angstrom": 1.535}
{"bond": "C5-H24", "length_angstrom": 1.082}
{"bond": "C9-H25", "length_angstrom": 1.082}
{"bond": "C10-H26", "length_angstrom": 1.090}
{"bond": "C10-H27", "length_angstrom": 1.094}
{"bond": "C11-H28", "length_angstrom": 1.090}
{"bond": "C11-H29", "length_angstrom": 1.090}
{"bond": "C12-H30", "length_angstrom": 1.089}
{"bond": "C12-H31", "length_angstrom": 1.090}
{"bond": "C13-H32", "length_angstrom": 1.094}
{"bond": "C13-H33", "length_angstrom": 1.087}
{"bond": "C15-H34", "length_angstrom": 1.092}
{"bond": "C15-H35", "length_angstrom": 1.092}
{"bond": "C16-H36", "length_angstrom": 1.093}
{"bond": "C16-H37", "length_angstrom": 1.091}
{"bond": "C17-H38", "length_angstrom": 1.094}
{"bond": "C17-H39", "length_angstrom": 1.091}
{"bond": "C18-H40", "length_angstrom": 1.092}
{"bond": "C18-H41", "length_angstrom": 1.093}
{"bond": "C19-H42", "length_angstrom": 1.094}
{"bond": "C20-H43", "length_angstrom": 1.092}
{"bond": "C20-H44", "length_angstrom": 1.089}
{"bond": "C21-H45", "length_angstrom": 1.093}
{"bond": "C21-H46", "length_angstrom": 1.091}
{"bond": "C22-H47", "length_angstrom": 1.088}
{"bond": "C22-H48", "length_angstrom": 1.091}
{"bond": "C23-H49", "length_angstrom": 1.093}
{"bond": "C23-H50", "length_angstrom": 1.093}

{"angle": "O1-S2-O3", "value_degrees": 119.5}
{"angle": "O1-S2-C4", "value_degrees": 106.6}
{"angle": "O1-S2-C14", "value_degrees": 110.2}
{"angle": "O3-S2-C4", "value_degrees": 107.0}
{"angle": "O3-S2-C14", "value_degrees": 107.3}
{"angle": "C4-S2-C14", "value_degrees": 105.4}
{"angle": "S2-C4-C5", "value_degrees": 119.9}
{"angle": "S2-C4-C9", "value_degrees": 120.4}
{"angle": "C5-C4-C9", "value_degrees": 119.6}
{"angle": "C4-C5-N6", "value_degrees": 122.9}
{"angle": "C5-N6-C7", "value_degrees": 117.3}
{"angle": "N6-C7-C8", "value_degrees": 123.9}
{"angle": "N6-C7-C13", "value_degrees": 119.6}
{"angle": "C8-C7-C13", "value_degrees": 116.5}